## Calculated geometry (isolated molecules, Å, at the energy minimum)

33
C11H19NO2
N 1.896 0.370 -0.734
C -0.046 -0.998 -0.616
H -1.422 -2.548 -0.155
O 3.318 0.832 0.958
C -1.583 -1.263 1.514
O -0.379 -0.413 -1.884
H -1.687 -1.796 -2.704
H 4.308 2.299 -1.111
C 0.796 0.014 0.145
H -0.723 -1.679 2.047
H 0.131 0.689 2.690
H -2.679 0.173 -0.604
C -0.617 1.074 1.992
H 1.695 0.457 -1.715
C -1.381 -1.468 0.011
H -2.640 0.617 1.424
H -2.086 -0.081 -2.941
H 0.793 2.052 0.727
H 0.591 -1.869 -0.804
C 4.098 1.243 -1.265
H -0.668 1.579 -0.123
H 3.767 1.086 -2.289
H -2.438 -1.878 1.803
H -0.914 2.054 2.371
C -2.436 -0.845 -0.908
H -3.356 -1.427 -0.941
C -1.700 -0.808 -2.231
H 5.021 0.693 -1.095
C -1.835 0.161 2.004
H 1.245 -0.480 1.009
H -2.205 0.099 3.030
C 0.052 1.259 0.635
C 3.081 0.803 -0.240

Structure: CC(=O)N[C@H]1CCCC[C@H]2CCO[C@H]21

33
C11H19NO2
H -2.329 0.446 2.376
H -2.379 -1.465 1.037
O 1.391 0.750 1.276
H -0.629 -1.482 -2.114
H -0.734 3.173 1.935
H 3.991 -1.836 -0.967
H -3.024 1.477 1.146
C -0.920 1.217 0.954
H 1.825 2.368 2.441
C 0.332 -0.308 -0.637
C -0.813 -1.219 -1.074
H 4.218 -1.011 -2.524
H 1.372 2.762 0.771
C -2.299 0.677 1.308
H -0.984 1.754 0.003
H 0.353 0.572 -1.290
C -0.317 2.168 1.987
C -2.724 -0.568 0.517
O 1.575 -0.988 -3.027
N 1.609 -0.999 -0.762
C 3.593 -1.708 -1.971
H 2.239 -0.888 0.016
C -2.223 -0.643 -0.929
H -3.814 -0.619 0.527
C 2.174 -1.194 -1.984
H -0.748 -2.143 -0.491
H -2.895 -1.297 -1.487
H -0.472 1.775 2.993
H 3.620 -2.663 -2.491
C 1.153 2.113 1.625
H -2.289 0.336 -1.412
C 0.174 0.156 0.804
H -0.027 -0.712 1.443

Structure: CC(=O)N[C@H]1CCCC[C@H]2CCO[C@@H]21

33
C11H19NO2
H -1.322 -1.544 1.371
N -1.643 -0.690 0.947
H 2.271 -1.499 -1.783
H -0.852 -0.080 -0.872
H -0.149 1.768 1.420
H -4.571 -2.003 0.606
H 1.977 -3.350 -0.247
C -0.289 2.456 -0.629
H -0.891 2.209 -1.508
C 1.928 0.008 -0.267
C 0.707 -0.505 0.544
H 0.950 0.535 -2.119
H 2.604 0.506 0.431
H 3.671 -1.251 -0.731
C -3.874 -1.578 1.322
C -0.736 1.560 0.518
H 2.527 -2.364 1.127
H 1.796 2.705 -0.147
H -4.447 -1.014 2.055
H -1.774 1.788 0.749
H 2.602 1.079 -1.963
C 1.661 0.977 -1.416
H -3.339 -2.375 1.834
H -0.525 3.491 -0.376
C -0.651 0.067 0.193
C 2.000 -2.345 0.166
O 0.659 -1.921 0.353
H 0.884 -0.314 1.611
O -3.373 0.176 -0.224
H 1.382 3.065 -1.808
C 1.188 2.366 -0.992
C 2.583 -1.295 -0.758
C -2.956 -0.626 0.595

Structure: CC(=O)N[C@H]1CCCC[C@@H]2CCO[C@@H]21

27
C9H14O3S
C -1.263 0.830 0.828
H 2.026 -1.015 3.225
C 2.196 -1.253 1.126
H -1.635 1.071 -3.297
S -0.290 0.050 -1.615
H -2.233 1.305 -1.025
H -3.070 0.221 1.822
H 4.485 -0.921 -1.127
C -1.211 0.079 -3.158
C -1.714 0.461 -0.570
O 0.514 1.007 2.828
C 0.440 -0.028 2.223
H -2.073 1.369 2.739
H 3.009 -0.168 -1.747
H 3.224 -1.922 -1.850
H -0.503 -0.140 -3.953
O -0.494 -0.297 1.291
H -2.368 -0.414 -0.552
H -0.596 1.690 0.783
H 0.839 -2.113 2.493
C 2.763 -1.175 0.066
C 3.409 -1.043 -1.235
C -2.433 1.102 1.749
H -3.026 1.930 1.361
H -1.988 -0.684 -3.133
C 1.402 -1.190 2.353
O 0.588 1.247 -1.622

Structure: CC#CCC(=O)O[C@H](C)C[S@@](C)=O

33
C14H18O
C -4.221 0.659 -1.027
C 0.883 -1.686 2.725
H 0.562 -2.642 3.109
H -3.983 1.394 -4.323
C -0.450 1.089 -1.279
H 0.775 -2.397 0.637
H 4.865 0.583 1.526
C 2.228 -1.575 2.079
C 0.968 -1.512 1.228
C -3.678 1.205 -3.303
H -1.593 1.502 -3.719
C 3.117 -0.383 2.327
C -2.329 1.265 -2.962
H -4.954 0.421 -0.268
C 0.029 -0.179 -0.640
H -0.278 1.921 -0.594
H 3.671 -0.554 3.254
H -5.675 0.854 -2.597
C -4.627 0.903 -2.336
H 4.641 -1.078 0.979
H 0.134 1.293 -2.179
H 0.540 -0.828 3.288
H -0.059 -1.085 -1.233
O 3.534 0.400 0.037
C -2.874 0.716 -0.692
C -1.912 1.024 -1.656
H -2.560 0.515 0.324
H 2.526 0.522 2.474
C 4.118 -0.142 1.208
H 2.731 -0.090 -0.163
C 0.512 -0.258 0.604
H 2.771 -2.507 1.978
H 0.587 0.650 1.194

Structure: OCC[C@H]1C[C@H]1/C=C/Cc1ccccc1